Conformers of ClCOCOCc1cccs1, calculated (isolated molecules, atoms numbered as in the SMILES, hydrogens last, machine-learned potential, ±0.4 kJ/mol):

| conformer | shape | energy above the lowest (kJ/mol) |
| --- | --- | --- |
| 1 | Cl1-C2-O3-C4 -73°; C2-O3-C4-O5 -61°; O3-C4-O5-C6 -64°; C4-O5-C6-C7 95°; O5-C6-C7-C8 -109° | 0.0 |
| 2 | Cl1-C2-O3-C4 76°; C2-O3-C4-O5 -170°; O3-C4-O5-C6 72°; C4-O5-C6-C7 69°; O5-C6-C7-C8 -108° | 6.0 |
| 3 | Cl1-C2-O3-C4 71°; C2-O3-C4-O5 65°; O3-C4-O5-C6 -149°; C4-O5-C6-C7 71°; O5-C6-C7-C8 -114° | 6.2 |
| 4 | Cl1-C2-O3-C4 94°; C2-O3-C4-O5 -67°; O3-C4-O5-C6 -66°; C4-O5-C6-C7 -63°; O5-C6-C7-C8 -61° | 6.8 |
| 5 | Cl1-C2-O3-C4 -68°; C2-O3-C4-O5 -60°; O3-C4-O5-C6 162°; C4-O5-C6-C7 64°; O5-C6-C7-C8 -122° | 8.2 |